Distorted molecules: calculated positions (Å) and forces (meV/Å, ±9); atoms in the order of the SMILES, hydrogens last

CC(=O)N=[N+]=[N-]

Energy above the relaxed shape: 2955 meV

atom x y z Fx Fy Fz
C1 0.418 0.794 1.022 -10350 -660 3765
C2 0.276 0.088 -0.131 9831 -2868 -6871
O3 1.386 -0.164 -0.851 -4114 1376 2604
N4 -0.785 -0.545 -0.535 -4494 945 3196
N5 -0.932 -1.245 -1.457 168 -6065 -10580
N6 -1.002 -1.899 -2.524 171 4206 7393
H7 1.234 1.201 1.287 5752 2819 1248
H8 -0.548 1.462 1.100 2002 -292 -171
H9 0.006 0.097 1.832 1036 538 -585

Bond to hydrogen, length, relaxed length, force on H away from its neighbour:
C1–H7 0.950 1.083 6499
C1–H8 1.177 1.088 -1820
C1–H9 1.145 1.088 -1114

ClCCSCc1ccco1

Energy above the relaxed shape: 3110 meV

atom x y z Fx Fy Fz
Cl1 -2.290 -2.406 0.139 -1893 -1617 -1804
C2 -1.280 -1.316 0.870 6055 -1407 3010
C3 -1.680 0.034 0.940 -7294 1534 2650
S4 -0.794 1.187 1.880 861 395 -776
C5 0.149 1.890 0.458 70 976 1339
C6 0.945 0.883 -0.308 -4516 5239 1190
C7 0.587 0.549 -1.509 3057 -5339 -3327
C8 1.556 -0.604 -1.771 956 37 1342
C9 2.345 -0.747 -0.601 -3511 2951 -3141
O10 1.942 0.349 0.226 3996 -3976 1794
H11 -0.202 -1.227 0.337 -2119 -1174 1255
H12 -1.209 -1.687 1.988 713 583 -2235
H13 -2.150 0.336 0.031 347 957 -967
H14 -2.820 -0.015 1.624 2825 121 -1676
H15 0.775 2.578 1.055 8 97 -871
H16 -0.581 2.447 -0.194 982 -616 615
H17 -0.178 0.597 -2.213 -1372 1178 -342
H18 1.692 -1.205 -2.707 -376 631 1195
H19 3.118 -1.386 -0.339 1208 -569 750

Bond to hydrogen, length, relaxed length, force on H away from its neighbour:
C2–H11 1.206 1.084 -2536
C2–H12 1.180 1.085 -2258
C3–H13 1.067 1.090 942
C3–H14 1.330 1.088 -3287
C5–H15 1.105 1.090 -406
C5–H16 1.126 1.087 -1297
C7–H17 1.041 1.076 1294
C8–H18 1.121 1.074 -1382
C9–H19 1.037 1.074 1441

CO[C@@](O)(CS(C)(=O)=O)S(C)(=O)=O

Energy above the relaxed shape: 1138 meV

atom x y z Fx Fy Fz
C1 2.264 0.267 0.050 -690 1138 -3503
O2 0.892 0.146 -0.503 4552 476 -2268
C3 -0.036 -0.210 0.317 -3686 1327 1750
O4 -0.153 0.731 1.365 -233 -443 569
C5 -1.333 -0.230 -0.505 -812 -1167 -750
S6 -1.851 1.281 -1.284 1574 2472 237
C7 -0.739 1.515 -2.706 -1423 -2873 473
O8 -1.541 2.407 -0.390 -44 -1317 -383
O9 -3.195 1.179 -1.727 -538 -665 -271
S10 0.078 -1.891 1.068 -1790 2156 2972
C11 0.831 -1.554 2.684 225 3786 -1083
O12 -1.277 -2.301 1.358 709 -233 -445
O13 0.941 -2.601 0.227 1399 -1637 -1262
H14 2.641 -0.692 0.157 613 -1883 689
H15 2.244 0.854 0.921 94 737 996
H16 2.889 0.709 -0.800 -1102 -203 1365
H17 -0.588 1.530 1.000 128 -320 -42
H18 -2.199 -0.548 0.081 182 191 116
H19 -1.269 -0.953 -1.344 128 265 434
H20 0.234 1.533 -2.278 765 220 -105
H21 -1.094 2.367 -3.189 -270 1698 -470
H22 -0.908 0.667 -3.422 392 561 804
H23 0.993 -2.468 3.114 181 -2377 1189
H24 1.867 -1.087 2.480 -1765 -507 430
H25 0.137 -0.860 3.321 1412 -1398 -1441

Bond to hydrogen, length, relaxed length, force on H away from its neighbour:
C1–H14 1.036 1.088 2037
C1–H15 1.051 1.088 1236
C1–H16 1.144 1.086 -1695
O4–H17 0.980 0.976 -302
C5–H18 1.093 1.088 -138
C5–H19 1.109 1.088 -494
C7–H20 1.063 1.083 662
C7–H21 1.042 1.088 1699
C7–H22 1.123 1.087 -996
C11–H23 1.023 1.088 2652
C11–H24 1.155 1.085 -1865
C11–H25 1.170 1.083 -2451

CSC/C([SiH3])=N/O

Energy above the relaxed shape: 3128 meV

atom x y z Fx Fy Fz
C1 -1.491 1.511 -1.228 -59 -1443 4559
S2 -1.515 -0.234 -1.536 1312 -1356 -41
C3 -1.097 -0.990 0.092 1063 16587 4004
C4 0.300 -0.563 0.727 -1168 -5456 -6835
Si5 1.762 -1.196 -0.201 2223 2256 -542
N6 0.305 0.340 1.492 -1038 5703 5751
O7 1.558 0.792 1.949 2228 -5214 -7723
H8 -2.377 1.594 -0.609 -198 820 88
H9 -0.663 1.917 -0.617 -84 -432 -769
H10 -1.648 1.959 -2.108 -302 1836 -3204
H11 -1.842 -0.583 0.865 727 -745 -1121
H12 -1.196 -1.843 -0.021 -1424 -14578 -1830
H13 2.669 -1.739 0.771 574 -389 415
H14 1.407 -2.185 -1.141 -514 -883 -839
H15 2.556 0.016 -0.964 -1142 -1492 942
H16 1.357 1.236 2.640 -2197 4785 7144

Bond to hydrogen, length, relaxed length, force on H away from its neighbour:
C1–H8 1.084 1.088 275
C1–H9 1.106 1.087 -646
C1–H10 1.000 1.087 3690
C3–H11 1.148 1.090 -1491
C3–H12 0.866 1.089 14759
Si5–H13 1.436 1.473 791
Si5–H14 1.410 1.473 1308
Si5–H15 1.638 1.471 -2097
O7–H16 0.846 0.960 8873